# Computed geometry and vibrations (gas phase, Å, at the energy minimum)

## C#Cc1ccc2c(C(=O)OC)c[nH]c2c1, C12H9NO2

24
C#Cc1ccc2c(C(=O)OC)c[nH]c2c1
C 3.317 -3.773 -2.480
C 2.602 -2.958 -1.950
C 1.756 -1.995 -1.314
C 1.589 -2.032 0.090
C 0.783 -1.125 0.747
C 0.120 -0.149 -0.010
C -0.774 0.929 0.309
C -1.245 1.294 1.640
O -0.930 0.729 2.661
O -2.086 2.348 1.609
C -2.571 2.746 2.895
C -1.097 1.548 -0.874
N -0.458 0.920 -1.902
C 0.296 -0.125 -1.407
C 1.106 -1.033 -2.080
H 3.942 -4.493 -2.946
H 2.112 -2.797 0.646
H 0.658 -1.154 1.818
H -3.219 3.594 2.711
H -3.124 1.933 3.359
H -1.744 3.027 3.542
H -1.741 2.393 -1.043
H -0.528 1.178 -2.868
H 1.238 -1.004 -3.152

Vibrational wavenumbers, cm⁻¹: 47, 76, 91, 115, 147, 158, 183, 233, 257, 293, 343, 387, 410, 448, 461, 472, 514, 531, 611, 619, 638, 644, 661, 745, 755, 789, 808, 822, 846, 863, 874, 952, 971, 986, 1084, 1114, 1152, 1157, 1186, 1209, 1229, 1268, 1295, 1320, 1362, 1387, 1444, 1482, 1486, 1496, 1510, 1536, 1580, 1607, 1674, 1772, 2163, 3064, 3145, 3176, 3199, 3202, 3224, 3273, 3463, 3681
Zero-point energy: 477 kJ/mol
Entropy at 298.15 K (vibrations below 60 cm^-1 counted as 60): 471.9 J/(mol K)
Rotational constants (GHz): 1.888, 0.307, 0.264

## C(=C/c1nc[nH]n1)/c1ccccc1, C10H9N3

22
C(=C/c1nc[nH]n1)/c1ccccc1
C 1.286 0.869 0.854
C 1.442 1.542 -0.298
C 0.688 1.462 -1.541
N -0.498 0.810 -1.742
C -0.781 1.087 -2.995
N 0.178 1.865 -3.525
N 1.131 2.123 -2.607
C 0.385 -0.238 1.205
C -0.141 -0.281 2.500
C -0.969 -1.322 2.902
C -1.260 -2.356 2.019
C -0.718 -2.339 0.738
C 0.095 -1.289 0.332
H 1.927 1.191 1.668
H 2.216 2.297 -0.332
H -1.646 0.758 -3.543
H 0.254 2.243 -4.451
H 0.097 0.515 3.193
H -1.376 -1.330 3.903
H -1.896 -3.173 2.330
H -0.927 -3.148 0.052
H 0.512 -1.286 -0.663

Vibrational wavenumbers, cm⁻¹: 24, 35, 96, 167, 178, 257, 302, 410, 434, 516, 536, 548, 615, 640, 677, 702, 712, 754, 776, 811, 854, 868, 871, 937, 985, 990, 996, 999, 1003, 1018, 1050, 1102, 1109, 1166, 1172, 1190, 1202, 1252, 1300, 1330, 1358, 1369, 1397, 1475, 1481, 1504, 1529, 1541, 1626, 1651, 1700, 3144, 3172, 3182, 3185, 3193, 3205, 3220, 3268, 3676
Zero-point energy: 457 kJ/mol
Entropy at 298.15 K (vibrations below 60 cm^-1 counted as 60): 420.6 J/(mol K)
Rotational constants (GHz): 2.040, 0.462, 0.398

## CN(CN)[C@@]12CCC[C@H](NN)[C@@]1(C(C)(C)C)CCCN2, C15H33N5

53
CN(CN)[C@@]12CCC[C@H](NN)[C@@]1(C(C)(C)C)CCCN2
C -2.095 1.866 -0.182
N -0.775 1.820 0.437
C -0.351 3.210 0.644
N -0.930 3.883 1.791
C 0.392 0.924 0.040
C 1.251 0.850 1.310
C 0.439 0.352 2.503
C -0.384 -0.914 2.221
C -0.950 -1.037 0.792
N -1.535 -2.357 0.524
N -2.763 -2.601 1.214
C -0.004 -0.558 -0.350
C 1.251 -1.574 -0.588
C 2.534 -0.982 -1.209
C 1.751 -2.326 0.666
C 0.832 -2.705 -1.553
C -0.818 -0.471 -1.662
C -0.112 0.303 -2.775
C 0.451 1.638 -2.301
N 1.182 1.468 -1.051
H -2.103 2.137 -1.244
H -2.660 0.948 -0.063
H -2.666 2.630 0.347
H 0.725 3.249 0.774
H -0.583 3.821 -0.238
H -0.792 3.322 2.622
H -1.926 4.009 1.683
H 2.102 0.209 1.111
H 1.673 1.827 1.551
H -0.238 1.147 2.808
H 1.109 0.163 3.345
H -1.224 -0.933 2.920
H 0.207 -1.796 2.451
H -1.803 -0.368 0.747
H -0.907 -3.087 0.830
H -3.505 -2.219 0.646
H -2.784 -2.117 2.107
H 3.210 -1.821 -1.393
H 3.044 -0.279 -0.557
H 2.365 -0.476 -2.152
H 2.608 -2.927 0.363
H 2.084 -1.681 1.473
H 1.015 -3.020 1.066
H 1.618 -3.462 -1.550
H -0.101 -3.180 -1.259
H 0.732 -2.355 -2.579
H -1.082 -1.466 -2.006
H -1.768 0.008 -1.458
H -0.816 0.484 -3.590
H 0.695 -0.296 -3.193
H -0.359 2.372 -2.212
H 1.147 2.028 -3.045
H 1.612 2.339 -0.775

Vibrational wavenumbers, cm⁻¹: 69, 78, 83, 121, 137, 147, 158, 178, 204, 210, 243, 252, 273, 283, 290, 295, 306, 313, 316, 326, 346, 356, 365, 376, 387, 397, 409, 429, 436, 449, 460, 477, 491, 509, 547, 566, 583, 617, 641, 652, 706, 753, 798, 824, 833, 865, 868, 873, 884, 906, 911, 923, 938, 943, 946, 954, 964, 968, 1002, 1011, 1048, 1054, 1064, 1066, 1105, 1109, 1116, 1128, 1131, 1143, 1148, 1161, 1168, 1176, 1188, 1194, 1215, 1224, 1232, 1234, 1248, 1257, 1286, 1295, 1300, 1311, 1316, 1348, 1363, 1375, 1377, 1386, 1387, 1388, 1395, 1403, 1408, 1414, 1420, 1443, 1473, 1480, 1482, 1486, 1493, 1494, 1497, 1501, 1505, 1509, 1516, 1519, 1522, 1529, 1534, 1536, 1541, 1550, 1668, 1676, 2982, 2985, 3006, 3029, 3032, 3040, 3043, 3047, 3051, 3060, 3063, 3069, 3098, 3099, 3107, 3111, 3124, 3128, 3133, 3136, 3141, 3146, 3149, 3149, 3168, 3176, 3180, 3443, 3512, 3536, 3541, 3563, 3598
Zero-point energy: 1297 kJ/mol
Entropy at 298.15 K (vibrations below 60 cm^-1 counted as 60): 589.0 J/(mol K)
Rotational constants (GHz): 0.446, 0.335, 0.282

## Nc1cnc(/N=C/c2cnn[nH]2)c(N(O)C(F)F)c1, C9H9F2N7O

28
Nc1cnc(/N=C/c2cnn[nH]2)c(N(O)C(F)F)c1
N -0.342 1.397 -4.266
C -0.237 1.065 -2.924
C -0.844 1.854 -1.942
N -0.825 1.545 -0.653
C -0.208 0.437 -0.261
N -0.216 0.071 1.105
C -0.933 0.760 1.915
C -0.989 0.419 3.316
C -1.597 1.029 4.391
N -1.346 0.302 5.510
N -0.617 -0.731 5.184
N -0.396 -0.665 3.869
C 0.458 -0.410 -1.165
N 1.050 -1.588 -0.650
O 1.967 -1.310 0.410
C 1.722 -2.490 -1.506
F 2.722 -1.915 -2.236
F 0.843 -2.987 -2.399
C 0.431 -0.086 -2.514
H 0.368 1.006 -4.861
H -0.502 2.372 -4.455
H -1.367 2.762 -2.218
H -1.516 1.613 1.578
H -2.182 1.929 4.420
H 0.130 -1.387 3.409
H 1.346 -0.998 1.092
H 2.157 -3.284 -0.909
H 0.923 -0.710 -3.244

Vibrational wavenumbers, cm⁻¹: 25, 40, 53, 63, 98, 114, 142, 148, 181, 205, 214, 249, 297, 321, 323, 352, 407, 428, 472, 499, 524, 538, 550, 576, 608, 614, 633, 661, 686, 709, 723, 733, 776, 792, 859, 886, 893, 909, 962, 989, 1005, 1033, 1071, 1075, 1090, 1110, 1117, 1141, 1162, 1219, 1229, 1268, 1279, 1303, 1317, 1360, 1375, 1382, 1387, 1424, 1458, 1478, 1502, 1523, 1593, 1621, 1639, 1667, 1675, 3131, 3160, 3166, 3224, 3278, 3568, 3576, 3657, 3681
Zero-point energy: 527 kJ/mol
Entropy at 298.15 K (vibrations below 60 cm^-1 counted as 60): 545.1 J/(mol K)
Rotational constants (GHz): 0.632, 0.205, 0.161

## CC(=O)CC[C@@](N)(O)C(=O)O, C6H11NO4

22
CC(=O)CC[C@@](N)(O)C(=O)O
C 1.991 0.779 -2.207
C 1.158 1.058 -0.993
O 0.410 2.015 -0.935
C 1.314 0.088 0.156
C 0.226 0.135 1.223
C -1.212 -0.149 0.752
N -1.971 -0.698 1.861
O -1.859 1.002 0.286
C -1.162 -1.217 -0.365
O -0.872 -0.954 -1.501
O -1.384 -2.466 0.052
H 1.997 1.641 -2.866
H 3.006 0.496 -1.932
H 1.537 -0.070 -2.722
H 1.424 -0.916 -0.257
H 2.276 0.322 0.622
H 0.201 1.120 1.692
H 0.481 -0.597 1.991
H -2.954 -0.522 1.684
H -1.740 -0.202 2.713
H -1.228 1.511 -0.244
H -1.639 -2.378 0.990

Vibrational wavenumbers, cm⁻¹: 56, 69, 83, 147, 165, 196, 223, 293, 299, 324, 359, 390, 440, 466, 476, 538, 571, 600, 639, 744, 771, 780, 843, 845, 922, 947, 965, 1012, 1067, 1072, 1140, 1149, 1201, 1216, 1251, 1296, 1335, 1373, 1389, 1419, 1425, 1448, 1465, 1475, 1479, 1487, 1667, 1765, 1836, 3032, 3046, 3050, 3086, 3105, 3120, 3168, 3493, 3559, 3577, 3666
Zero-point energy: 473 kJ/mol
Entropy at 298.15 K (vibrations below 60 cm^-1 counted as 60): 441.6 J/(mol K)
Rotational constants (GHz): 1.773, 0.853, 0.746

## C[S@@](=O)C[C@@H](CC=O)C(C)(C)C, C9H18O2S

30
C[S@@](=O)C[C@@H](CC=O)C(C)(C)C
C -2.152 -3.179 0.304
S -2.252 -1.469 -0.230
O -3.020 -0.762 0.831
C -0.503 -1.093 0.040
C -0.132 0.344 -0.336
C -0.988 1.340 0.454
C -2.293 1.688 -0.220
O -2.488 1.577 -1.407
C 1.392 0.608 -0.197
C 1.724 1.952 -0.850
C 2.189 -0.467 -0.940
C 1.834 0.633 1.265
H -3.165 -3.571 0.276
H -1.768 -3.208 1.322
H -1.516 -3.742 -0.377
H -0.313 -1.300 1.096
H 0.039 -1.814 -0.573
H -0.375 0.479 -1.394
H -0.470 2.295 0.574
H -1.210 0.979 1.458
H -3.066 2.112 0.439
H 1.234 2.789 -0.355
H 2.798 2.131 -0.805
H 1.422 1.957 -1.898
H 2.139 -1.435 -0.442
H 3.239 -0.180 -0.987
H 1.828 -0.586 -1.963
H 1.338 1.427 1.823
H 2.909 0.808 1.325
H 1.627 -0.313 1.766

Vibrational wavenumbers, cm⁻¹: 48, 59, 92, 102, 129, 155, 184, 206, 213, 224, 247, 265, 276, 300, 324, 344, 373, 385, 387, 444, 476, 519, 640, 703, 730, 750, 806, 846, 927, 946, 947, 952, 958, 961, 968, 987, 1039, 1053, 1068, 1107, 1127, 1181, 1212, 1249, 1265, 1267, 1296, 1316, 1334, 1381, 1398, 1403, 1406, 1417, 1433, 1441, 1456, 1464, 1474, 1489, 1492, 1498, 1514, 1518, 1527, 1773, 2971, 3026, 3028, 3031, 3034, 3041, 3043, 3045, 3099, 3100, 3101, 3106, 3108, 3111, 3114, 3118, 3149, 3158
Zero-point energy: 681 kJ/mol
Entropy at 298.15 K (vibrations below 60 cm^-1 counted as 60): 503.2 J/(mol K)
Rotational constants (GHz): 1.106, 0.585, 0.453